## Conformers (calculated, gas phase, atoms numbered as in the SMILES, hydrogens last, ±0.1 kcal/mol)

### O=C(CCC(=O)C(F)(F)F)Oc1ccccc1

conformer: shape | ΔE (kcal/mol)
1: O1-C2-C3-C4 11°; C2-C3-C4-C5 66°; C3-C4-C5-O6 10°; C4-C5-C7-F8 62°; O1-C2-O11-C12 -4° | 0.00
2: O1-C2-C3-C4 12°; C2-C3-C4-C5 67°; C3-C4-C5-O6 11°; C4-C5-C7-F8 -51°; O1-C2-O11-C12 -1° | 0.25
3: O1-C2-C3-C4 11°; C2-C3-C4-C5 67°; C3-C4-C5-O6 10°; C4-C5-C7-F8 -179°; O1-C2-O11-C12 -1° | 0.26
4: O1-C2-C3-C4 154°; C2-C3-C4-C5 -59°; C3-C4-C5-O6 0°; C4-C5-C7-F8 58°; O1-C2-O11-C12 -6° | 1.10
5: O1-C2-C3-C4 1°; C2-C3-C4-C5 -180°; C3-C4-C5-O6 0°; C4-C5-C7-F8 -60°; O1-C2-O11-C12 0° | 1.24

### O=C(CCC(=O)C(F)(F)F)c1ccco1

1: O1-C2-C3-C4 3°; C2-C3-C4-C5 66°; C3-C4-C5-O6 18°; C4-C5-C7-F8 -56°; O1-C2-C11-C12 -2° | 0.00
2: O1-C2-C3-C4 0°; C2-C3-C4-C5 180°; C3-C4-C5-O6 0°; C4-C5-C7-F8 -58°; O1-C2-C11-C12 0° | 0.91
3: O1-C2-C3-C4 0°; C2-C3-C4-C5 180°; C3-C4-C5-O6 -1°; C4-C5-C7-F8 180°; O1-C2-C11-C12 -180° | 2.02
4: O1-C2-C3-C4 -1°; C2-C3-C4-C5 -177°; C3-C4-C5-O6 74°; C4-C5-C7-F8 -64°; O1-C2-C11-C12 -1° | 2.11

### O=C(CCC(=O)C(F)(F)F)c1ccncc1

1: O1-C2-C3-C4 2°; C2-C3-C4-C5 67°; C3-C4-C5-O6 19°; C4-C5-C7-F8 -176°; O1-C2-C11-C12 -2° | 0.00
2: O1-C2-C3-C4 -6°; C2-C3-C4-C5 -67°; C3-C4-C5-O6 -13°; C4-C5-C7-F8 178°; O1-C2-C11-C12 3° | 0.01
3: O1-C2-C3-C4 -1°; C2-C3-C4-C5 179°; C3-C4-C5-O6 0°; C4-C5-C7-F8 -180°; O1-C2-C11-C12 -180° | 0.75